One bond to hydrogen stretched or pressed, calculated positions (Å) and forces (kJ/mol/Å, ±0.9). Atoms in the order of the SMILES, hydrogens last

molecule	bond	relaxed length (Å)	length (Å)	force on H, away from its neighbour (kJ/mol/Å)	energy above the relaxed shape (kJ/mol)
COC(=O)[C@H]1CCC=C[C@@H]1OC(C)=O	C8–H23	1.082	0.996	371.6	14.8
COC(=O)[C@H]1CCC[C@H](OS(C)(=O)=O)C1	C15–H30	1.091	1.004	356.7	14.4
C=C[C@H](C=O)S/C=C\CO	C9–H18	1.089	1.415	-425.1	94.2

COC(=O)[C@H]1CCC=C[C@@H]1OC(C)=O:

atom	x (Å)	y (Å)	z (Å)	Fx (kJ/mol/Å)	Fy (kJ/mol/Å)	Fz (kJ/mol/Å)
C1	2.516	1.545	-1.713	-1.2	1.8	2.7
O2	1.253	1.506	-1.036	1.9	0.9	-2.0
C3	1.259	0.805	0.103	2.7	-2.4	1.2
O4	2.255	0.344	0.604	-2.1	1.5	-1.5
C5	-0.131	0.627	0.658	-4.0	-0.5	1.2
C6	-0.998	1.883	0.581	2.1	0.7	0.9
C7	-2.303	1.665	1.337	6.7	-0.2	-2.6
C8	-2.913	0.331	1.025	336.6	53.6	-105.8
C9	-2.261	-0.640	0.385	7.0	3.7	-1.2
C10	-0.845	-0.506	-0.079	1.9	-0.5	2.0
O11	-0.188	-1.757	0.209	0.6	0.5	-0.6
C12	0.780	-2.142	-0.648	0.6	1.9	-3.5
C13	1.466	-3.375	-0.151	-1.6	-1.2	0.9
O14	1.052	-1.551	-1.663	-0.8	-1.5	3.2
H15	2.358	2.166	-2.587	-0.7	1.1	-1.3
H16	3.278	1.972	-1.067	-0.5	-0.2	-0.3
H17	2.801	0.538	-2.003	1.0	-2.7	-0.1
H18	-0.011	0.316	1.697	0.2	0.0	0.3
H19	-0.456	2.736	0.989	0.1	0.5	-0.6
H20	-1.205	2.106	-0.467	-0.2	0.0	0.2
H21	-2.130	1.736	2.415	0.0	-0.2	0.4
H22	-3.013	2.457	1.094	-1.0	1.1	-0.3
H23	-3.851	0.171	1.320	-350.2	-58.6	109.5
H24	-2.743	-1.586	0.174	-0.6	0.3	0.0
H25	-0.792	-0.339	-1.156	-0.1	-0.1	-2.1
H26	2.055	-3.108	0.725	0.7	0.5	0.1
H27	0.734	-4.120	0.151	0.7	0.6	-0.2
H28	2.116	-3.764	-0.925	0.3	-0.7	-0.5

COC(=O)[C@H]1CCC[C@H](OS(C)(=O)=O)C1:

atom	x (Å)	y (Å)	z (Å)	Fx (kJ/mol/Å)	Fy (kJ/mol/Å)	Fz (kJ/mol/Å)
C1	2.732	0.541	2.890	1.2	-1.8	0.3
O2	1.826	-0.465	2.418	-0.8	-0.9	-3.4
C3	1.506	-0.361	1.120	0.3	-2.3	5.9
O4	1.933	0.513	0.406	1.0	2.2	-2.0
C5	0.586	-1.483	0.678	5.9	5.4	0.9
C6	-0.611	-1.662	1.618	-0.6	3.3	-1.0
C7	-1.581	-0.489	1.511	0.9	-1.7	0.0
C8	-2.049	-0.289	0.072	-1.2	0.9	-1.2
C9	-0.846	-0.089	-0.823	4.0	8.8	3.0
O10	-1.273	0.028	-2.209	-1.0	0.1	-1.4
S11	-1.301	1.479	-2.829	1.3	-2.1	0.1
C12	0.410	1.798	-3.099	0.2	-1.8	-0.4
O13	-1.781	2.399	-1.851	-0.7	1.4	0.7
O14	-1.951	1.342	-4.083	-0.2	-0.2	-0.2
C15	0.121	-1.253	-0.759	157.2	275.5	110.5
H16	3.681	0.467	2.365	-0.7	0.5	0.5
H17	2.860	0.341	3.947	0.4	0.2	-0.1
H18	2.312	1.530	2.731	-0.9	1.5	0.3
H19	1.199	-2.387	0.718	-0.6	0.0	-0.3
H20	-1.126	-2.581	1.332	-1.3	-1.4	-0.2
H21	-0.265	-1.786	2.642	0.5	-0.7	1.3
H22	-2.439	-0.655	2.162	-0.8	0.2	0.6
H23	-1.092	0.424	1.865	-0.2	0.4	0.0
H24	-2.601	-1.168	-0.271	-0.4	-0.4	0.2
H25	-2.707	0.576	-0.014	0.9	-1.3	0.0
H26	-0.335	0.831	-0.539	-1.3	1.1	0.1
H27	0.944	1.732	-2.153	-0.2	0.2	0.0
H28	0.482	2.804	-3.503	0.0	1.3	0.0
H29	0.783	1.071	-3.813	-0.4	0.1	0.1
H30	-0.346	-2.078	-1.090	-165.8	-293.4	-117.0
H31	0.972	-1.059	-1.410	3.0	5.2	2.5

C=C[C@H](C=O)S/C=C\CO:

atom	x (Å)	y (Å)	z (Å)	Fx (kJ/mol/Å)	Fy (kJ/mol/Å)	Fz (kJ/mol/Å)
C1	-0.512	-3.327	-0.716	-2.8	1.3	2.3
C2	-0.370	-2.109	-0.197	-0.1	-2.7	-1.2
C3	0.783	-1.225	-0.517	1.5	0.6	1.4
C4	1.353	-0.479	0.658	0.7	-2.3	-3.4
O5	0.731	-0.244	1.670	-1.3	2.2	1.5
S6	0.379	0.168	-1.666	1.3	1.8	-0.2
C7	-1.043	0.830	-0.855	8.1	2.3	-0.7
C8	-1.031	1.902	-0.055	-2.7	34.7	2.6
C9	0.160	2.691	0.391	-45.4	316.0	-64.6
O10	0.271	2.670	1.803	-8.0	33.0	-34.5
H11	-1.359	-3.947	-0.460	0.3	0.5	-0.2
H12	0.210	-3.734	-1.410	2.2	-0.9	-1.0
H13	-1.095	-1.715	0.503	0.0	0.5	-0.1
H14	1.575	-1.760	-1.044	-1.2	1.0	0.3
H15	2.365	-0.073	0.502	0.0	0.1	0.0
H16	-1.974	0.319	-1.062	-1.3	0.0	1.7
H17	-1.977	2.219	0.370	0.8	-1.4	1.2
H18	-0.005	4.050	0.032	49.6	-409.2	104.0
H19	1.068	2.323	-0.092	-3.3	30.9	-4.3
H20	0.435	1.757	2.065	1.5	-8.5	-4.5